**Bond dissociation enthalpies, computed (gas phase, 298.15 K, some bonds left out, ±1.9 kJ/mol)**

O=C(OCCl)C(O)O:

bond: radicals formed, bond dissociation enthalpy (kJ/mol)
C-O: O=[C]C(O)O + [O]CCl, 402.8
C-Cl: [CH2]OC(=O)C(O)O + [Cl] (chlorine atom), 340.8
C-C: O=[C]OCCl + O[CH]O, 376.0
C-O: O=C([CH]O)OCCl + [OH] (hydroxyl radical), 347.8
C-H: O=C(O[CH]Cl)C(O)O + [H] (hydrogen atom), 414.4
C-H: O=C(OCCl)[C](O)O + [H] (hydrogen atom), 344.1
O-H: [O]C(O)C(=O)OCCl + [H] (hydrogen atom), 446.3

O=C(OCCl)C(O)S:

C-O: O=[C]C(O)S + [O]CCl, 404.8
C-Cl: [CH2]OC(=O)C(O)S + [Cl] (chlorine atom), 343.4
C-C: O=[C]OCCl + O[CH]S, 356.6
C-O: O=C([CH]S)OCCl + [OH] (hydroxyl radical), 337.6
C-S: O=C([CH]O)OCCl + [SH] (sulfanyl radical), 243.0
C-H: O=C(O[CH]Cl)C(O)S + [H] (hydrogen atom), 419.1
C-H: O=C(OCCl)[C](O)S + [H] (hydrogen atom), 346.6
O-H: [O]C(S)C(=O)OCCl + [H] (hydrogen atom), 445.7
S-H: O=C(OCCl)C(O)[S] + [H] (hydrogen atom), 369.8